## Conformers (calculated, isolated molecules, atoms numbered as in the SMILES, hydrogens last, ±0.1 kcal/mol)

### CO[C@]1(O)C[C@H]2CCCCCC[C@H]2[C@@H]1B(O)O

| conformer | shape | energy above the lowest (kcal/mol) |
| --- | --- | --- |
| 1 | C1-O2-C3-O4 61°; O2-C3-O4-H21 61°; C13-C14-B15-O16 -93°; C14-B15-O16-H39 2°; C14-B15-O17-H40 1°; hydrogen bond O16-H···O2 1.87 Å | 0.00 |
| 2 | C1-O2-C3-O4 53°; O2-C3-O4-H21 67°; C13-C14-B15-O16 179°; C14-B15-O16-H39 176°; C14-B15-O17-H40 -178°; hydrogen bond O4-H···O16 2.26 Å | 0.74 |

### CO[C@]1(O)C[C@H]2CCCCCC[C@@H]2[C@H]1B(O)O

| conformer | shape | energy above the lowest (kcal/mol) |
| --- | --- | --- |
| 1 | C1-O2-C3-O4 63°; O2-C3-O4-H21 -93°; C13-C14-B15-O16 -19°; C14-B15-O16-H39 -180°; C14-B15-O17-H40 -6°; hydrogen bond O17-H···O2 2.05 Å | 0.00 |
| 2 | C1-O2-C3-O4 68°; O2-C3-O4-H21 48°; C13-C14-B15-O16 -50°; C14-B15-O16-H39 2°; C14-B15-O17-H40 2°; hydrogen bond O17-H···O4 1.89 Å | 1.62 |
| 3 | C1-O2-C3-O4 65°; O2-C3-O4-H21 62°; C13-C14-B15-O16 -150°; C14-B15-O16-H39 -178°; C14-B15-O17-H40 178° | 4.37 |
| 4 | C1-O2-C3-O4 -59°; O2-C3-O4-H21 166°; C13-C14-B15-O16 -122°; C14-B15-O16-H39 -179°; C14-B15-O17-H40 179°; hydrogen bond O4-H···O17 2.14 Å | 5.04 |

### CO[C@]1(O)C[C@@H]2CCCCCC[C@H]2[C@H]1B(O)O

| conformer | shape | energy above the lowest (kcal/mol) |
| --- | --- | --- |
| 1 | C1-O2-C3-O4 65°; O2-C3-O4-H21 -83°; C13-C14-B15-O16 -79°; C14-B15-O16-H39 179°; C14-B15-O17-H40 1°; hydrogen bond O17-H···O4 1.93 Å | 0.00 |
| 2 | C1-O2-C3-O4 169°; O2-C3-O4-H21 -49°; C13-C14-B15-O16 -82°; C14-B15-O16-H39 179°; C14-B15-O17-H40 1°; hydrogen bond O17-H···O4 1.92 Å | 0.66 |
| 3 | C1-O2-C3-O4 61°; O2-C3-O4-H21 68°; C13-C14-B15-O16 101°; C14-B15-O16-H39 179°; C14-B15-O17-H40 178°; hydrogen bond O4-H···O16 1.99 Å | 3.88 |
| 4 | C1-O2-C3-O4 -66°; O2-C3-O4-H21 -60°; C13-C14-B15-O16 53°; C14-B15-O16-H39 179°; C14-B15-O17-H40 -179° | 5.03 |
| 5 | C1-O2-C3-O4 56°; O2-C3-O4-H21 -79°; C13-C14-B15-O16 -55°; C14-B15-O16-H39 6°; C14-B15-O17-H40 7°; hydrogen bond O17-H···O4 1.84 Å | 6.16 |

### C[C@H](CCC(N)=O)C(N)=O

| conformer | shape | energy above the lowest (kcal/mol) |
| --- | --- | --- |
| 1 | C1-C2-C3-C4 179°; C2-C3-C4-C5 -60°; C3-C4-C5-N6 -95°; C4-C5-N6-H19 -5°; C1-C2-C8-N9 -139°; hydrogen bond N9-H···O7 2.03 Å | 0.00 |
| 2 | C1-C2-C3-C4 176°; C2-C3-C4-C5 -64°; C3-C4-C5-N6 100°; C4-C5-N6-H19 -16°; C1-C2-C8-N9 32°; hydrogen bond N6-H···O10 2.04 Å | 0.71 |
| 3 | C1-C2-C3-C4 177°; C2-C3-C4-C5 142°; C3-C4-C5-N6 -71°; C4-C5-N6-H19 9°; C1-C2-C8-N9 -82°; hydrogen bond N6-H···O10 2.10 Å | 2.47 |
| 4 | C1-C2-C3-C4 -177°; C2-C3-C4-C5 -63°; C3-C4-C5-N6 162°; C4-C5-N6-H19 6°; C1-C2-C8-N9 -112° | 2.50 |

### C#CC[C@H](C=C)N/C=C/O

| conformer | shape | energy above the lowest (kcal/mol) |
| --- | --- | --- |
| 1 | C2-C3-C4-C5 179°; C3-C4-C5-C6 117°; C3-C4-N7-C8 -172°; C4-N7-C8-C9 123°; C8-C9-O10-H21 -1° | 0.00 |
| 2 | C2-C3-C4-C5 179°; C3-C4-C5-C6 103°; C3-C4-N7-C8 -165°; C4-N7-C8-C9 -9°; C8-C9-O10-H21 -2° | 0.34 |
| 3 | C2-C3-C4-C5 -179°; C3-C4-C5-C6 1°; C3-C4-N7-C8 61°; C4-N7-C8-C9 -118°; C8-C9-O10-H21 1° | 0.61 |
| 4 | C2-C3-C4-C5 64°; C3-C4-C5-C6 120°; C3-C4-N7-C8 -175°; C4-N7-C8-C9 -126°; C8-C9-O10-H21 -1° | 0.80 |
| 5 | C2-C3-C4-C5 -73°; C3-C4-C5-C6 116°; C3-C4-N7-C8 -80°; C4-N7-C8-C9 7°; C8-C9-O10-H21 2° | 1.43 |

### C=C(CO/C=C/N(C)C)c1ccc(C)cc1

| conformer | shape | energy above the lowest (kcal/mol) |
| --- | --- | --- |
| 1 | C1-C2-C3-O4 126°; C2-C3-O4-C5 175°; C3-O4-C5-C6 5°; C5-C6-N7-C8 135°; C1-C2-C10-C11 -27° | 0.00 |
| 2 | C1-C2-C3-O4 0°; C2-C3-O4-C5 -179°; C3-O4-C5-C6 -4°; C5-C6-N7-C8 -136°; C1-C2-C10-C11 -40° | 0.09 |
| 3 | C1-C2-C3-O4 9°; C2-C3-O4-C5 81°; C3-O4-C5-C6 -9°; C5-C6-N7-C8 136°; C1-C2-C10-C11 -138° | 0.24 |
| 4 | C1-C2-C3-O4 -11°; C2-C3-O4-C5 -82°; C3-O4-C5-C6 11°; C5-C6-N7-C8 5°; C1-C2-C10-C11 -147° | 0.37 |
| 5 | C1-C2-C3-O4 2°; C2-C3-O4-C5 -175°; C3-O4-C5-C6 -141°; C5-C6-N7-C8 -141°; C1-C2-C10-C11 146° | 0.72 |